## Bond lengths and angles (computed, gas phase, atoms numbered as in the SMILES, hydrogens last)

### CNS(=O)(=O)c1cccc(C(N)=O)c1

bond,length (Å)
C1-N2,1.459
N2-S3,1.631
S3=O4,1.425
S3=O5,1.426
S3-C6,1.767
C6:C7,1.392
C7:C8,1.390
C8:C9,1.390
C9:C10,1.393
C10-C11,1.499
C11-N12,1.362
C11=O13,1.216
C10:C14,1.393
C14:C6,1.390

angle,value (degrees)
C1-N2-S3,118.6
N2-S3-O4,105.9
N2-S3-O5,106.8
N2-S3-C6,106.0
O4-S3-O5,122.5
O4-S3-C6,107.8
O5-S3-C6,106.8
S3-C6-C7,119.6
S3-C6-C14,119.2
C7-C6-C14,121.2
C6-C7-C8,119.1
C7-C8-C9,120.2
C8-C9-C10,120.5
C9-C10-C11,117.5

### O/N=C\Cc1ccc(F)cc1

bond,length (Å)
O1-N2,1.408
N2=C3,1.275
C3-C4,1.499
C4-C5,1.511
C5:C6,1.397
C6:C7,1.388
C7:C8,1.384
C8-F9,1.344
C8:C10,1.381
C10:C11,1.392
C11:C5,1.392

angle,value (degrees)
O1-N2-C3,111.7
N2-C3-C4,127.4
C3-C4-C5,111.0
C4-C5-C6,120.0
C4-C5-C11,121.1
C6-C5-C11,118.9
C5-C6-C7,120.9
C6-C7-C8,118.6
C7-C8-F9,118.8
C7-C8-C10,122.3
F9-C8-C10,118.9
C8-C10-C11,118.4
C10-C11-C5,121.1

### CC(=O)C[C@H]1C[C@H]1CC(C)=O

bond,length (Å)
C1-C2,1.504
C2=O3,1.215
C2-C4,1.515
C4-C5,1.514
C5-C6,1.506
C6-C7,1.503
C7-C8,1.502
C8-C9,1.517
C9-C10,1.503
C9=O11,1.213
C7-C5,1.506

angle,value (degrees)
C1-C2-O3,121.9
C1-C2-C4,117.3
O3-C2-C4,120.8
C2-C4-C5,112.6
C4-C5-C6,119.5
C4-C5-C7,120.9
C6-C5-C7,59.9
C5-C6-C7,60.1
C6-C7-C8,120.7
C6-C7-C5,60.0
C8-C7-C5,121.2
C7-C8-C9,113.0
C8-C9-C10,116.2
C8-C9-O11,121.5

### CC(=O)C[C@H]1C[C@@H]1CC(C)=O

bond,length (Å)
C1-C2,1.505
C2=O3,1.214
C2-C4,1.516
C4-C5,1.513
C5-C6,1.504
C6-C7,1.504
C7-C8,1.513
C8-C9,1.516
C9-C10,1.505
C9=O11,1.214
C7-C5,1.501

angle,value (degrees)
C1-C2-O3,122.0
C1-C2-C4,117.3
O3-C2-C4,120.6
C2-C4-C5,108.6
C4-C5-C6,120.8
C4-C5-C7,118.2
C6-C5-C7,60.1
C5-C6-C7,59.9
C6-C7-C8,120.9
C6-C7-C5,60.1
C8-C7-C5,118.4
C7-C8-C9,108.6
C8-C9-C10,117.2
C8-C9-O11,120.6

### OCc1cnc(CO)nc1

bond,length (Å)
O1-C2,1.417
C2-C3,1.503
C3:C4,1.390
C4:N5,1.332
N5:C6,1.333
C6-C7,1.505
C7-O8,1.403
C6:N9,1.333
N9:C10,1.333
C10:C3,1.389

angle,value (degrees)
O1-C2-C3,112.6
C2-C3-C4,122.5
C2-C3-C10,121.8
C4-C3-C10,115.7
C3-C4-N5,123.1
C4-N5-C6,115.9
N5-C6-C7,117.1
N5-C6-N9,126.2
C7-C6-N9,116.7
C6-C7-O8,112.6
C6-N9-C10,116.7
N9-C10-C3,122.3

### FC(F)(F)OC=C=CC1CC1

bond,length (Å)
F1-C2,1.332
C2-F3,1.332
C2-F4,1.322
C2-O5,1.348
O5-C6,1.398
C6=C7,1.303
C7=C8,1.309
C8-C9,1.474
C9-C10,1.509
C10-C11,1.496
C11-C9,1.509

angle,value (degrees)
F1-C2-F3,107.5
F1-C2-F4,108.3
F1-C2-O5,112.7
F3-C2-F4,108.3
F3-C2-O5,112.7
F4-C2-O5,107.3
C2-O5-C6,118.4
O5-C6-C7,126.5
C6-C7-C8,179.3
C7-C8-C9,124.6
C8-C9-C10,118.5
C8-C9-C11,118.1
C10-C9-C11,59.4
C9-C10-C11,60.3